**Conformers (calculated, isolated molecules, atoms numbered as in the SMILES, hydrogens last, machine-learned potential, ±0.1 kcal/mol)**

CN(C)[C@H]1C(=O)NC(=O)[C@@H]1c1ccccc1

conformer: shape | ΔE (kcal/mol)
1: C1-N2-C4-C5 -46°; C8-C10-C11-C12 166° | 0.00
2: C1-N2-C4-C5 173°; C8-C10-C11-C12 119° | 1.09
3: C1-N2-C4-C5 -177°; C8-C10-C11-C12 -69° | 1.12

CCC(=O)/C=C\CSC

1: C1-C2-C3-O4 0°; C2-C3-C5-C6 -173°; C5-C6-C7-S8 -106°; C6-C7-S8-C9 69° | 0.00
2: C1-C2-C3-O4 -1°; C2-C3-C5-C6 -168°; C5-C6-C7-S8 -107°; C6-C7-S8-C9 69° | 0.01
3: C1-C2-C3-O4 101°; C2-C3-C5-C6 -177°; C5-C6-C7-S8 -106°; C6-C7-S8-C9 69° | 1.03